Conformers of C=CCC(=O)C[C@H](O)CCO, computed (gas phase, atoms numbered as in the SMILES, hydrogens last, machine-learned potential, ±0.4 kJ/mol)

conformer: shape | energy above the lowest (kJ/mol)
1: C1-C2-C3-C4 -113°; C2-C3-C4-O5 -90°; C3-C4-C6-C7 -165°; C4-C6-C7-O8 -61°; C6-C7-O8-H20 59°; hydrogen bond O8-H···O5 2.02 Å; hydrogen bond O11-H···O8 1.96 Å | 0.0
2: C1-C2-C3-C4 -21°; C2-C3-C4-O5 101°; C3-C4-C6-C7 161°; C4-C6-C7-O8 60°; C6-C7-O8-H20 -54°; hydrogen bond O8-H···O5 1.99 Å; hydrogen bond O11-H···O8 2.00 Å | 4.9
3: C1-C2-C3-C4 -115°; C2-C3-C4-O5 -90°; C3-C4-C6-C7 -168°; C4-C6-C7-O8 -61°; C6-C7-O8-H20 61°; hydrogen bond O8-H···O5 2.06 Å | 6.6
4: C1-C2-C3-C4 -113°; C2-C3-C4-O5 -106°; C3-C4-C6-C7 100°; C4-C6-C7-O8 -60°; C6-C7-O8-H20 -169°; hydrogen bond O8-H···O11 1.99 Å | 8.5
5: C1-C2-C3-C4 -113°; C2-C3-C4-O5 -92°; C3-C4-C6-C7 -164°; C4-C6-C7-O8 -64°; C6-C7-O8-H20 61°; hydrogen bond O8-H···O5 2.07 Å | 11.0